# Conformers, calculated (isolated molecules, atoms numbered as in the SMILES, hydrogens last, ±0.1 kcal/mol)

## NN[C@]1(N)CN(C(=O)N[C@H]2CCCNC2)CCC[C@@H]1F

conformer	shape	relative energy (kcal/mol)
1	H21-N1-N2-C3 -160°; N1-N2-C3-N4 70°; N2-C3-N4-H24 59°; C5-N6-C7-O8 -180°; N6-C7-N9-C10 -174°; N9 on C10 axial	0.00
2	H21-N1-N2-C3 102°; N1-N2-C3-N4 -60°; N2-C3-N4-H24 66°; C5-N6-C7-O8 174°; N6-C7-N9-C10 -176°; N9 on C10 axial	0.56
3	H21-N1-N2-C3 97°; N1-N2-C3-N4 67°; N2-C3-N4-H24 -68°; C5-N6-C7-O8 -11°; N6-C7-N9-C10 -70°; N9 on C10 axial; hydrogen bond N1-H···O8 2.25 Å	1.44
4	H21-N1-N2-C3 99°; N1-N2-C3-N4 -54°; N2-C3-N4-H24 49°; C5-N6-C7-O8 4°; N6-C7-N9-C10 175°; hydrogen bond N4-H···O8 2.21 Å; hydrogen bond N14-H···O8 2.16 Å	3.88
5	H21-N1-N2-C3 -88°; N1-N2-C3-N4 -50°; N2-C3-N4-H24 166°; C5-N6-C7-O8 11°; N6-C7-N9-C10 172°; N9 on C10 axial	6.57

## NN[C@]1(N)CN(C(=O)N[C@@H]2CCCNC2)CCC[C@@H]1F

conformer	shape	relative energy (kcal/mol)
1	H21-N1-N2-C3 37°; N1-N2-C3-N4 -36°; N2-C3-N4-H24 89°; C5-N6-C7-O8 -8°; N6-C7-N9-C10 -164°; N9 on C10 axial; hydrogen bond N4-H···O8 2.12 Å	0.00
2	H21-N1-N2-C3 -31°; N1-N2-C3-N4 47°; N2-C3-N4-H24 -169°; C5-N6-C7-O8 -156°; N6-C7-N9-C10 174°; N9 on C10 axial	2.54
3	H21-N1-N2-C3 76°; N1-N2-C3-N4 -60°; N2-C3-N4-H24 -90°; C5-N6-C7-O8 11°; N6-C7-N9-C10 172°; N9 on C10 equatorial; hydrogen bond N4-H···O8 2.16 Å	3.72
4	H21-N1-N2-C3 -83°; N1-N2-C3-N4 -68°; N2-C3-N4-H24 -178°; C5-N6-C7-O8 -155°; N6-C7-N9-C10 177°; N9 on C10 equatorial; hydrogen bond N9-H···N4 2.23 Å	5.72

## Nc1cc(/C=N/c2cncs2)ccc1O[C@H](F)COCCB(O)O

conformer	shape	relative energy (kcal/mol)
1	H25-N1-C2-C3 24°; C3-C4-C5-N6 -3°; C5-N6-C7-C8 176°; C13-C14-O15-C16 22°; C14-O15-C16-F17 -78°; hydrogen bond O24-H···O19 1.91 Å	0.00
2	H25-N1-C2-C3 -23°; C3-C4-C5-N6 0°; C5-N6-C7-C8 180°; C13-C14-O15-C16 93°; C14-O15-C16-F17 76°; hydrogen bond O24-H···O19 1.97 Å	3.17
3	H25-N1-C2-C3 159°; C3-C4-C5-N6 -1°; C5-N6-C7-C8 178°; C13-C14-O15-C16 13°; C14-O15-C16-F17 -76°	3.92
4	H25-N1-C2-C3 -160°; C3-C4-C5-N6 1°; C5-N6-C7-C8 -179°; C13-C14-O15-C16 15°; C14-O15-C16-F17 -76°	5.28
5	H25-N1-C2-C3 -30°; C3-C4-C5-N6 178°; C5-N6-C7-C8 177°; C13-C14-O15-C16 14°; C14-O15-C16-F17 -76°	7.66

## Nc1cc(/C=N\c2cncs2)ccc1O[C@H](F)COCCB(O)O

conformer	shape	relative energy (kcal/mol)
1	H25-N1-C2-C3 28°; C3-C4-C5-N6 -53°; C5-N6-C7-C8 166°; C13-C14-O15-C16 17°; C14-O15-C16-F17 -78°; hydrogen bond O24-H···O19 1.97 Å	0.00
2	H25-N1-C2-C3 -154°; C3-C4-C5-N6 -69°; C5-N6-C7-C8 174°; C13-C14-O15-C16 71°; C14-O15-C16-F17 -94°; hydrogen bond N1-H···O19 2.26 Å	2.99
3	H25-N1-C2-C3 -160°; C3-C4-C5-N6 32°; C5-N6-C7-C8 -123°; C13-C14-O15-C16 -6°; C14-O15-C16-F17 -142°	3.35
4	H25-N1-C2-C3 150°; C3-C4-C5-N6 -45°; C5-N6-C7-C8 154°; C13-C14-O15-C16 15°; C14-O15-C16-F17 -84°	4.77
5	H25-N1-C2-C3 24°; C3-C4-C5-N6 -23°; C5-N6-C7-C8 -68°; C13-C14-O15-C16 19°; C14-O15-C16-F17 -81°	6.24

## C=C[C@H]1CCC[C@H]2O[C@@H]3NCCC[C@H]3[C@]12C[C@H]1COC[C@H]1Br

conformer	shape	relative energy (kcal/mol)
1	C1-C2-C3-C4 122°; C14-C15-C16-C17 69°; C15-C16-C17-C18 136°	0.00
2	C1-C2-C3-C4 126°; C14-C15-C16-C17 -56°; C15-C16-C17-C18 118°	0.20
3	C1-C2-C3-C4 125°; C14-C15-C16-C17 52°; C15-C16-C17-C18 74°	1.03
4	C1-C2-C3-C4 -11°; C14-C15-C16-C17 51°; C15-C16-C17-C18 74°	2.20
5	C1-C2-C3-C4 -1°; C14-C15-C16-C17 -172°; C15-C16-C17-C18 142°	4.02

## C=C[C@H]1CCC[C@H]2O[C@@H]3NCCC[C@H]3[C@]12C[C@@H]1COC[C@@H]1Br

conformer	shape	relative energy (kcal/mol)
1	C1-C2-C3-C4 1°; C14-C15-C16-C17 -67°; C15-C16-C17-C18 -119°; C2 on C3 equatorial; O8 on C7 equatorial; C14 on C15 equatorial; C16 on C15 axial; O8 on C9 equatorial; C15 on C14 equatorial	0.00
2	C1-C2-C3-C4 122°; C14-C15-C16-C17 67°; C15-C16-C17-C18 -108°; C2 on C3 equatorial; O8 on C7 equatorial; C14 on C15 equatorial; C16 on C15 axial; O8 on C9 equatorial; C15 on C14 equatorial	0.19
3	C1-C2-C3-C4 -5°; C14-C15-C16-C17 48°; C15-C16-C17-C18 -157°; C2 on C3 equatorial; O8 on C7 equatorial; C14 on C15 equatorial; C16 on C15 axial; O8 on C9 equatorial; C15 on C14 equatorial	0.79
4	C1-C2-C3-C4 143°; C14-C15-C16-C17 -82°; C15-C16-C17-C18 -154°; C2 on C3 equatorial; O8 on C7 equatorial; C14 on C15 equatorial; C16 on C15 axial; O8 on C9 equatorial; C15 on C14 equatorial	2.00
5	C1-C2-C3-C4 3°; C14-C15-C16-C17 -159°; C15-C16-C17-C18 -88°; C2 on C3 equatorial; O8 on C7 equatorial; C14 on C15 equatorial; C16 on C15 axial; O8 on C9 equatorial; C15 on C14 equatorial	3.21